Calculated reaction thermochemistry (gas phase, 298.15 K, from a machine-learned potential, ±0.03 eV):

reaction,type,ΔH (eV),ΔG (eV)
FC(F)(F)N1C=CC=CC1 + C=C ⇌ FC(F)(F)N1CC2C=CC1CC2,Diels-Alder reaction with ethylene,-1.339,-0.729
FC(F)(F)c1ccc(N2C=CC=CC2)cc1 + O[N+](=O)[O-] ⇌ O=[N+]([O-])c1cc(N2C=CC=CC2)ccc1C(F)(F)F + O,nitration of the aromatic ring with nitric acid,-0.981,-0.908
FC(F)N1C=CC=CC1 + [H][H] ⇌ FC(F)N1C=CCCC1,hydrogenation of the C=C bond,-1.177,-0.790
Fc1ccc(N2C=CC=CC2)cc1 + ClCl ⇌ Fc1ccc(N2C=CC=CC2)cc1Cl + Cl,chlorination of the aromatic ring,-1.165,-1.143